**Computed isomers of C13H12 (gas phase, 298.15 K, ±0.6 kcal/mol)**

isomer,relative enthalpy (kcal/mol)
C#CC(=C)/C=C/c1ccc(C)cc1,0.0
C#C/C=C(\c1ccccc1)C1CC1,12.5
C#CCC=C=Cc1ccc(C)cc1,17.7